**Computed enthalpies of isomers (gas phase, 298.15 K)**

C12H22N2O2S (±1.1 kJ/mol):

isomer: ΔH relative to the lowest isomer listed (kJ/mol)
- O=S(=O)(N[C@@]12CC[C@H]1CCNC2)C1CCCC1: 30.9
- O=S(=O)(N[C@@]12CC[C@@H]1CCNC2)C1CCCC1: 0.0

C17H25N2O2PS2 (±1.4 kJ/mol):

- C#Cc1ccc(N(P(C)C)S(=O)(=O)[C@@H]2CNC[C@@H](CCS)C2)cc1: 2.0
- C#Cc1ccc(N(P(C)C)S(=O)(=O)[C@@H]2CNC[C@H](CCS)C2)cc1: 0.0

C6H12N2O3 (±0.9 kJ/mol):

- CN(C)[C@@H]1C[C@H]([N+](=O)[O-])CO1: 0.9
- CN(C)[C@@H]1C[C@@H]([N+](=O)[O-])CO1: 0.0

C8H6F3N5O4S (±4 kJ/mol):

- CONc1nnnc(S[C@@H](C#N)C(=O)O)c1OC(F)(F)F: 192.4
- NS(=O)(=O)/C(=C/n1cccc1OC(F)(F)F)c1nnno1: 127.2
- CC(=O)c1nnc(S(=O)(=O)Nc2cocn2)n1C(F)(F)F: 0.0

C10H18S (±0.9 kJ/mol):

- CC(C)(C)[C@@H]1CCC=C[C@H]1S: 3.2
- CC(C)(C)[C@@H]1CCC=C[C@@H]1S: 0.0

C11H10O2S (±1 kJ/mol):

- C#CC[C@@H]1C(=O)OC[C@@H]1c1cccs1: 2.3
- C#CC[C@@H]1C(=O)OC[C@H]1c1cccs1: 0.0